## Computed vibrations (gas phase, harmonic)

### C#CCNC(=O)CO, C5H7NO2

Frequencies (harmonic, cm-1): 22, 61, 100, 123, 217, 303, 330, 360, 399, 453, 536, 606, 650, 686, 724, 919, 1004, 1020, 1045, 1099, 1150, 1249, 1262, 1266, 1321, 1388, 1464, 1511, 1514, 1564, 1743, 2188, 3017, 3051, 3056, 3094, 3462, 3655, 3695
Zero-point energy: 307 kJ/mol
Entropy at 298.15 K (vibrations below 60 cm^-1 counted as 60): 394.2 J/(mol K)
Rotational constants (GHz): 7.559, 0.864, 0.784

### COC(CC(C)C)(OC)c1ccc(N)cc1, C13H21NO2

Frequencies (harmonic, cm-1): 32, 52, 68, 92, 101, 127, 144, 155, 180, 194, 228, 238, 254, 267, 280, 293, 332, 348, 366, 381, 404, 418, 434, 449, 486, 523, 592, 634, 649, 654, 715, 755, 830, 835, 847, 851, 869, 931, 960, 975, 976, 981, 990, 1007, 1035, 1089, 1102, 1110, 1144, 1145, 1158, 1179, 1188, 1188, 1195, 1205, 1224, 1228, 1250, 1305, 1310, 1330, 1343, 1352, 1374, 1393, 1405, 1422, 1464, 1468, 1476, 1487, 1494, 1496, 1499, 1507, 1512, 1517, 1520, 1528, 1558, 1633, 1657, 1674, 3022, 3024, 3025, 3029, 3032, 3048, 3089, 3092, 3094, 3096, 3099, 3106, 3131, 3139, 3143, 3169, 3171, 3189, 3218, 3564, 3667
Zero-point energy: 851 kJ/mol
Entropy at 298.15 K (vibrations below 60 cm^-1 counted as 60): 552.1 J/(mol K)
Rotational constants (GHz): 0.741, 0.388, 0.310

### CN[C@@H]1CCC[C@@H]2CCN[C@]21C(F)(F)F, C10H17F3N2

Frequencies (harmonic, cm-1): 36, 76, 112, 142, 161, 182, 214, 234, 253, 274, 300, 305, 327, 363, 406, 411, 464, 494, 521, 553, 582, 610, 636, 664, 752, 777, 818, 853, 870, 886, 902, 934, 952, 956, 1008, 1028, 1061, 1085, 1109, 1118, 1133, 1145, 1156, 1168, 1182, 1187, 1190, 1215, 1217, 1224, 1254, 1266, 1271, 1301, 1313, 1342, 1346, 1363, 1363, 1382, 1387, 1410, 1417, 1448, 1460, 1494, 1502, 1504, 1509, 1514, 1516, 1533, 1543, 2988, 3010, 3023, 3034, 3041, 3048, 3057, 3077, 3077, 3078, 3084, 3095, 3110, 3122, 3132, 3521, 3582
Zero-point energy: 722 kJ/mol
Entropy at 298.15 K (vibrations below 60 cm^-1 counted as 60): 478.5 J/(mol K)
Rotational constants (GHz): 0.775, 0.595, 0.520

### O=C(O)N1CCC[C@@H](CN[C@@H]2CCN[C@@H]3NCN[C@@H]32)C1, C13H25N5O2

Frequencies (harmonic, cm-1): 25, 35, 50, 55, 66, 104, 116, 142, 150, 215, 221, 242, 286, 310, 336, 346, 359, 374, 397, 407, 444, 468, 487, 495, 528, 541, 597, 607, 619, 677, 719, 745, 773, 775, 780, 787, 813, 848, 866, 872, 879, 893, 903, 932, 957, 973, 983, 992, 1004, 1012, 1024, 1045, 1061, 1084, 1101, 1105, 1112, 1127, 1138, 1156, 1170, 1173, 1175, 1181, 1189, 1218, 1231, 1247, 1260, 1271, 1293, 1296, 1303, 1317, 1321, 1326, 1328, 1333, 1343, 1350, 1359, 1366, 1382, 1385, 1387, 1390, 1401, 1406, 1414, 1418, 1463, 1468, 1480, 1486, 1488, 1492, 1494, 1501, 1503, 1507, 1517, 1524, 1535, 1774, 2955, 2971, 3005, 3008, 3009, 3026, 3030, 3033, 3036, 3039, 3050, 3052, 3057, 3073, 3088, 3098, 3129, 3129, 3144, 3164, 3451, 3473, 3517, 3544, 3814
Zero-point energy: 1062 kJ/mol
Entropy at 298.15 K (vibrations below 60 cm^-1 counted as 60): 571.8 J/(mol K)
Rotational constants (GHz): 0.705, 0.189, 0.161